Acidities (calculated, isolated molecules, 298.15 K, from a machine-learned potential, ±2 kJ/mol)

FC(F)C1C=CNC=C1

ion formed	atom	deprotonation enthalpy (kJ/mol)
FC(F)C1C=C[N-]C=C1	N	1484.4

FC1C=CNC=C1

ion formed	atom	deprotonation enthalpy (kJ/mol)
FC1C=C[N-]C=C1	N	1459.1

FCC1C=CNC=C1

ion formed	atom	deprotonation enthalpy (kJ/mol)
FCC1C=C[N-]C=C1	N	1498.7

Fc1ccc(C2C=CNC=C2)cc1

ion formed	atom	deprotonation enthalpy (kJ/mol)
Fc1ccc(C2C=C[N-]C=C2)cc1	N	1490.3

N#CCC1C=CNC=C1

ion formed	atom	deprotonation enthalpy (kJ/mol)
N#CCC1C=C[N-]C=C1	N	1474.2
N#C[CH-]C1C=CNC=C1	C	1562.7

N#Cc1ccc(C2C=CNC=C2)cc1

ion formed	atom	deprotonation enthalpy (kJ/mol)
N#Cc1ccc(C2C=C[N-]C=C2)cc1	N	1468.4

NCC1C=CNC=C1

ion formed	atom	deprotonation enthalpy (kJ/mol)
NCC1C=C[N-]C=C1	N	1499.5
[NH-]CC1C=CNC=C1	N	1663.0

Nc1ccc(C2C=CNC=C2)cc1

ion formed	atom	deprotonation enthalpy (kJ/mol)
Nc1ccc(C2C=C[N-]C=C2)cc1	N	1506.4
[NH-]c1ccc(C2C=CNC=C2)cc1	N	1538.8